Relaxed molecules, computed positions (pm). Atoms in the order of the SMILES, hydrogens last

atom,x (pm),y (pm),z (pm)
C1,291.9,-41.3,248.4
O2,182.0,32.3,193.1
C3,153.8,2.3,66.2
O4,209.7,-83.0,2.3
C5,43.6,90.0,12.4
C6,104.4,205.4,-67.3
O7,203.0,267.4,-41.7
O8,27.9,229.4,-175.8
C9,-85.7,141.8,-178.0
C10,-49.6,23.7,-87.7
N11,-167.1,-35.9,-26.8
C12,-130.1,-142.6,65.2
C13,-255.5,-89.0,-129.7
H14,271.5,-147.9,244.4
H15,301.0,-7.4,350.8
H16,382.7,-19.9,192.5
H17,-13.2,133.7,94.7
H18,-172.3,194.7,-138.0
H19,-103.2,114.7,-281.6
H20,8.7,-50.0,-145.0
H21,-71.7,-102.5,147.9
H22,-220.7,-186.2,106.7
H23,-71.8,-221.8,16.1
H24,-206.7,-166.5,-190.6
H25,-343.3,-132.6,-82.5
H26,-289.1,-9.3,-195.8

Bonds of each atom but hydrogen, with their lengths:
C1: O2 143.4, H14 108.6, H15 108.2, H16 108.8
O2: C1 143.4, C3 133.4
C3: O2 133.4, O4 120.3, C5 150.8
O4: C3 120.3
C5: C3 150.8, C6 152.9, C10 152.0, H17 109.1
C6: C5 152.9, O7 119.3, O8 134.9
O7: C6 119.3
O8: C6 134.9, C9 143.5
C9: O8 143.5, C10 153.0, H18 109.1, H19 108.5
C10: C5 152.0, C9 153.0, N11 145.1, H20 110.1
N11: C10 145.1, C12 145.7, C13 145.7
C12: N11 145.7, H21 108.9, H22 108.8, H23 109.9
C13: N11 145.7, H24 110.0, H25 108.8, H26 108.9

Double bonds: C3=O4, C6=O7

SMILES: COC(=O)[C@H]1C(=O)OC[C@@H]1N(C)C

atom,x (pm),y (pm),z (pm)
C1,141.8,77.3,340.1
C2,158.7,75.4,220.7
C3,175.3,74.8,75.6
C4,43.1,97.7,1.3
C5,67.3,107.8,-147.0
C6,-17.7,62.0,-239.2
C7,-147.9,-4.0,-205.3
C8,-183.6,13.5,-57.9
C9,-62.4,-9.7,32.9
C10,-8.0,-148.7,16.7
C11,-5.8,-239.5,114.2
H12,128.4,78.9,445.4
H13,246.2,153.0,47.6
H14,218.8,-20.5,44.9
H15,3.2,193.6,36.4
H16,159.2,155.9,-178.7
H17,7.8,72.0,-344.1
H18,-142.2,-110.3,-230.7
H19,-227.2,37.2,-268.1
H20,-264.2,-54.4,-30.2
H21,-219.6,115.4,-41.6
H22,-92.9,2.3,137.1
H23,31.5,-175.0,-80.9
H24,33.2,-339.0,97.8
H25,-42.8,-216.1,213.2

Bonds of each atom but hydrogen, with their lengths:
C1: C2 120.6, H12 106.2
C2: C1 120.6, C3 146.0
C3: C2 146.0, C4 153.4, H13 109.2, H14 109.2
C4: C3 153.4, C5 150.6, C9 153.8, H15 109.6
C5: C4 150.6, C6 133.5, H16 108.5
C6: C5 133.5, C7 149.9, H17 108.4
C7: C6 149.9, C8 152.7, H18 109.4, H19 109.2
C8: C7 152.7, C9 153.2, H20 109.0, H21 109.3
C9: C4 153.8, C8 153.2, C10 150.1, H22 109.2
C10: C9 150.1, C11 133.3, H23 108.5
C11: C10 133.3, H24 108.1, H25 108.2

Double bonds: C5=C6, C10=C11
Triple bond: C1#C2

SMILES: C#CC[C@H]1C=CCC[C@H]1C=C

atom,x (pm),y (pm),z (pm)
C1,-146.7,266.2,-40.0
S2,25.3,268.6,-93.2
C3,49.0,92.5,-117.7
C4,56.3,11.3,9.8
N5,75.4,52.2,128.2
O6,40.8,-119.2,-19.1
C7,51.1,-209.8,94.0
N8,30.7,-343.7,52.0
H9,-209.9,224.6,-118.3
H10,-176.0,369.1,-21.6
H11,-158.2,208.7,51.6
H12,142.8,80.5,-172.0
H13,-30.1,52.4,-180.9
H14,84.7,153.5,126.5
H15,-23.4,-180.5,167.4
H16,150.0,-197.7,137.4
H17,99.3,-372.0,-16.3
H18,-61.1,-356.2,12.1

Bonds of each atom but hydrogen, with their lengths:
C1: S2 180.1, H9 108.9, H10 108.6, H11 108.8
S2: C1 180.1, C3 179.4
C3: S2 179.4, C4 151.3, H12 109.0, H13 108.9
C4: C3 151.3, N5 126.7, O6 134.6
N5: C4 126.7, H14 101.7
O6: C4 134.6, C7 145.3
C7: O6 145.3, N8 141.8, H15 108.6, H16 108.7
N8: C7 141.8, H17 100.9, H18 100.9

Double bond: C4=N5

SMILES: CSCC(=N)OCN

atom,x (pm),y (pm),z (pm)
C1,270.9,-188.8,-241.0
O2,206.9,-71.8,-195.6
C3,105.0,-30.3,-283.9
C4,31.9,83.9,-217.2
C5,-38.5,34.4,-93.5
O6,-100.3,-68.0,-85.9
O7,-24.6,122.7,8.8
C8,-81.1,87.3,131.3
C9,-183.2,166.3,181.0
C10,-235.8,137.3,306.5
C11,-186.1,30.5,380.1
C12,-83.3,-47.8,328.3
C13,-29.9,-19.7,203.1
H14,318.7,-172.6,-338.1
H15,346.7,-214.6,-167.8
H16,199.7,-271.3,-250.1
H17,148.0,2.1,-379.3
H18,35.7,-112.8,-303.0
H19,-44.1,123.6,-284.7
H20,100.7,164.0,-191.5
H21,-220.0,249.0,122.1
H22,-315.4,198.4,346.4
H23,-227.0,8.3,477.6
H24,-44.4,-130.8,385.3
H25,49.6,-79.4,161.0

Bonds of each atom but hydrogen, with their lengths:
C1: O2 140.9, H14 109.4, H15 108.5, H16 109.4
O2: C1 140.9, C3 141.1
C3: O2 141.1, C4 151.1, H17 109.5, H18 109.4
C4: C3 151.1, C5 150.7, H19 109.1, H20 108.7
C5: C4 150.7, O6 119.8, O7 135.9
O6: C5 119.8
O7: C5 135.9, C8 139.5
C8: O7 139.5, C9 138.3, C13 138.7
C9: C8 138.3, C10 139.1, H21 108.0
C10: C9 139.1, C11 138.9, H22 108.0
C11: C10 138.9, C12 139.2, H23 108.0
C12: C11 139.2, C13 139.0, H24 107.9
C13: C8 138.7, C12 139.0, H25 108.0

Double bond: C5=O6
Aromatic bonds: C8:C9, C8:C13, C9:C10, C10:C11, C11:C12, C12:C13

SMILES: COCCC(=O)Oc1ccccc1

atom,x (pm),y (pm),z (pm)
O1,-7.3,-132.7,250.3
C2,-60.6,-86.5,126.9
C3,48.9,-56.4,29.3
C4,59.6,-118.9,-88.6
C5,162.8,-94.8,-186.5
C6,186.0,-149.4,-309.2
C7,303.6,-86.2,-360.1
C8,342.8,1.7,-264.7
O9,258.5,-1.9,-158.1
C10,-144.1,36.1,154.8
C11,-149.4,95.6,280.1
C12,-228.5,209.0,296.8
N13,-300.5,265.0,199.6
C14,-294.5,206.7,79.5
C15,-218.8,93.7,52.3
H16,56.4,-201.4,230.0
H17,-126.2,-162.9,83.6
H18,120.8,19.1,58.7
H19,-13.3,-194.1,-116.6
H20,126.2,-225.0,-356.7
H21,352.0,-103.6,-454.5
H22,424.5,71.0,-257.5
H23,-93.8,54.4,362.7
H24,-234.0,256.9,393.7
H25,-353.4,252.7,1.2
H26,-217.6,51.8,-47.4

Bonds of each atom but hydrogen, with their lengths:
O1: C2 142.1, H16 95.9
C2: O1 142.1, C3 149.7, C10 150.9, H17 109.6
C3: C2 149.7, C4 133.9, H18 108.3
C4: C3 133.9, C5 144.3, H19 108.4
C5: C4 144.3, C6 136.3, O9 136.4
C6: C5 136.3, C7 142.9, H20 107.5
C7: C6 142.9, C8 135.5, H21 107.5
C8: C7 135.5, O9 136.0, H22 107.4
O9: C5 136.4, C8 136.0
C10: C2 150.9, C11 138.8, C15 139.3
C11: C10 138.8, C12 139.3, H23 107.8
C12: C11 139.3, N13 133.3, H24 108.2
N13: C12 133.3, C14 133.6
C14: N13 133.6, C15 138.7, H25 108.2
C15: C10 139.3, C14 138.7, H26 108.2

Double bond: C3=C4
Aromatic bonds: C5:C6, C5:O9, C6:C7, C7:C8, C8:O9, C10:C11, C10:C15, C11:C12, C12:N13, N13:C14, C14:C15

C2 [C@H]: H17, C3, C10 anticlockwise seen from O1
C3=C4 E: C2 and C5 on opposite sides

SMILES: O[C@H](/C=C/c1ccco1)c1ccncc1

atom,x (pm),y (pm),z (pm)
C1,20.4,199.0,38.5
C2,19.0,68.8,118.6
C3,40.9,-49.2,28.5
S4,184.3,-124.1,7.4
O5,-72.1,-80.5,-34.4
C6,-68.8,-189.1,-127.4
H7,116.5,212.1,-10.9
H8,3.8,284.0,104.4
H9,-57.7,198.6,-37.2
H10,97.6,69.6,193.6
H11,-77.3,56.7,168.3
H12,-169.7,-196.5,-166.2
H13,-39.5,-280.6,-76.4
H14,2.6,-168.5,-206.8

Bonds of each atom but hydrogen, with their lengths:
C1: C2 152.9, H7 108.8, H8 108.8, H9 108.8
C2: C1 152.9, C3 150.1, H10 108.6, H11 109.0
C3: C2 150.1, S4 163.2, O5 133.1
S4: C3 163.2
O5: C3 133.1, C6 143.0
C6: O5 143.0, H12 108.4, H13 108.8, H14 108.8

Double bond: C3=S4

SMILES: CCC(=S)OC